Reaction energies, computed (gas phase, 298.15 K, machine-learned potential, ±0.02 eV):

reaction: type, ΔH (eV)
CC([SiH3])Cl + C = CC + [SiH3]CCl: exchange of groups with methane, 0.186
CC([SiH3])Cl = C=C[SiH3] + Cl: loss of hydrogen chloride, 0.642
CC([SiH3])Cl + O = CC(O)[SiH3] + Cl: exchange of chlorine for hydroxyl, 0.361
CC([SiH3])Cl + ClCl = CC([SiH3])(Cl)Cl + Cl: chlorination of a saturated carbon, -1.207
CCC(Cl)B(O)O + O = CCC(O)B(O)O + Cl: exchange of chlorine for hydroxyl, 0.293
CCC(Cl)B(O)O + ClCl = CC(Cl)C(Cl)B(O)O + Cl: chlorination of a saturated carbon, -1.318
CCC(Cl)B(O)O = CC=CB(O)O + Cl: loss of hydrogen chloride, 0.571
CCC(Cl)B(O)O + ClCl = CCC(Cl)(Cl)B(O)O + Cl: chlorination of a saturated carbon, -1.185
CCC(Cl)Br + N = CCC(N)Cl + Br: exchange of bromine for amino, -0.167
CCC(Cl)Br = CC=CCl + Br: loss of hydrogen bromide, 0.603
CCC(Cl)Br + ClCl = CCC(Cl)(Cl)Br + Cl: chlorination of a saturated carbon, -1.043
CCC(Cl)Br = CC=CBr + Cl: loss of hydrogen chloride, 0.552
CCC(Cl)C(C)(C)C + ClCl = CC(Cl)C(Cl)C(C)(C)C + Cl: chlorination of a saturated carbon, -1.195
CCC(Cl)C(C)(C)C + C = CC(C)C + CCC(C)Cl: exchange of groups with methane, 0.134
CCC(Cl)C(C)(C)C + O = CCC(O)C(C)(C)C + Cl: exchange of chlorine for hydroxyl, 0.253
CCC(Cl)C(C)(C)C = CC=CC(C)(C)C + Cl: loss of hydrogen chloride, 0.628
CCC(Cl)C1CO1 + O = CCC(O)C1CO1 + Cl: exchange of chlorine for hydroxyl, 0.183
CCC(Cl)C1CO1 + C = CCC + ClCC1CO1: exchange of groups with methane, 0.296
CCC(Cl)C1CO1 = CC=CC1CO1 + Cl: loss of hydrogen chloride, 0.658
CCC(Cl)C1CO1 + ClCl = CCC(Cl)(Cl)C1CO1 + Cl: chlorination of a saturated carbon, -1.158
CCC(Cl)CCOC + ClCl = COCCC(Cl)CCCl + Cl: chlorination of a saturated carbon, -1.199
CCC(Cl)CCOC + ClCl = CCC(Cl)C(Cl)COC + Cl: chlorination of a saturated carbon, -1.211
CCC(Cl)CCOC = CC=CCCOC + Cl: loss of hydrogen chloride, 0.720
CCC(Cl)CCOC + O = CCC(O)CCOC + Cl: exchange of chlorine for hydroxyl, 0.192
CCC(Cl)SC = CC=CSC + Cl: loss of hydrogen chloride, 0.605
CCC(Cl)SC + O = CCC(O)SC + Cl: exchange of chlorine for hydroxyl, 0.138
CCC(Cl)SC + OO = CCC(Cl)S(C)=O + O: oxidation of the sulfur atom with hydrogen peroxide, -2.228
CCC(Cl)SC + C = CC + CSC(C)Cl: exchange of groups with methane, 0.122
CCC(N)Cl + ClCl = CCC(N)(Cl)Cl + Cl: chlorination of a saturated carbon, -1.188
CCC(N)Cl + C = CC + CC(N)Cl: exchange of groups with methane, 0.119
CCC(N)Cl + O = CCC(N)O + Cl: exchange of chlorine for hydroxyl, 0.211